Computed bonds broken and formed (gas phase, 298.15 K, bond dissociation enthalpies in kcal/mol, from a machine-learned potential, ±0.6 kcal/mol)

COP(=O)(OC)c1ncccc1CO + chlorine (ClCl) → hydrogen chloride (Cl) + COP(=O)(OC)c1ncc(Cl)cc1CO; broken H-C in COP(=O)(OC)c1ncccc1CO 113.1, Cl-Cl in chlorine (ClCl) 57.8; formed H-Cl in hydrogen chloride (Cl) 103.0, C-Cl in COP(=O)(OC)c1ncc(Cl)cc1CO 96.3; ΔH 170.9 - 199.3 = -28.4 kcal/mol

CC(C)(C=O)CC1CC1 + bromine (BrBr) → BrCC1CC1 + CC(C)(Br)C=O; broken C-C in CC(C)(C=O)CC1CC1 72.8, Br-Br in bromine (BrBr) 46.0; formed C-Br in BrCC1CC1 68.8, C-Br in CC(C)(Br)C=O 58.1; ΔH 118.8 - 126.9 = -8.1 kcal/mol

CN(CC1CO1)C(=O)Cc1ccc(N)cc1 + ammonia (N) → aminomethyloxirane (NCC1CO1) + CNC(=O)Cc1ccc(N)cc1; broken C-N in CN(CC1CO1)C(=O)Cc1ccc(N)cc1 87.8, N-H in ammonia (N) 107.2; formed C-N in aminomethyloxirane (NCC1CO1) 84.0, N-H in CNC(=O)Cc1ccc(N)cc1 107.8; ΔH 195.0 - 191.8 = 3.2 kcal/mol

COC(C)O + hydrogen bromide (Br) → bromomethane (CBr) + CC(O)O; broken C-O in COC(C)O 83.8, Br-H in hydrogen bromide (Br) 87.2; formed C-Br in bromomethane (CBr) 70.2, O-H in CC(O)O 106.0; ΔH 171.0 - 176.2 = -5.2 kcal/mol